## Bond lengths and angles (computed, gas phase, atoms numbered as in the SMILES, hydrogens last)

### CC(C)(Oc1cccnn1)[C@@]1([C@H](N)O)CNCN1C(F)(F)CO

bond	length (Å)
C1-C2	1.525
C2-C3	1.518
C2-O4	1.474
O4-C5	1.336
C5:C6	1.411
C6:C7	1.366
C7:C8	1.402
C8:N9	1.320
N9:N10	1.344
C2-C11	1.567
C11-C12	1.570
C12-N13	1.439
C12-O14	1.421
C11-C15	1.575
C15-N16	1.452
N16-C17	1.441
C17-N18	1.482
N18-C19	1.389
C19-F20	1.414
C19-F21	1.362
C19-C22	1.529
C22-O23	1.400
N10:C5	1.319
N18-C11	1.469

angle	value (degrees)
C1-C2-C3	109.2
C1-C2-O4	100.6
C1-C2-C11	109.8
C3-C2-O4	109.0
C3-C2-C11	116.9
O4-C2-C11	110.2
C2-O4-C5	127.2
O4-C5-C6	114.6
O4-C5-N10	122.6
C6-C5-N10	122.8
C5-C6-C7	117.2
C6-C7-C8	117.5
C7-C8-N9	122.6
C8-N9-N10	120.2

### CC(C)(S)[C@@]12NCN[C@@]13CCN[C@@H]3CN2

bond	length (Å)
C1-C2	1.526
C2-C3	1.523
C2-S4	1.844
C2-C5	1.545
C5-N6	1.456
N6-C7	1.456
C7-N8	1.456
N8-C9	1.485
C9-C10	1.524
C10-C11	1.572
C11-N12	1.487
N12-C13	1.449
C13-C14	1.505
C14-N15	1.477
C9-C5	1.559
N15-C5	1.497
C13-C9	1.531

angle	value (degrees)
C1-C2-C3	110.4
C1-C2-S4	105.1
C1-C2-C5	111.9
C3-C2-S4	108.1
C3-C2-C5	112.8
S4-C2-C5	108.2
C2-C5-N6	109.8
C2-C5-C9	119.6
C2-C5-N15	109.6
N6-C5-C9	102.4
N6-C5-N15	114.0
C9-C5-N15	101.3
C5-N6-C7	104.5
N6-C7-N8	104.0

### CC(C)(S[C@@H]1CCc2cnccc2[C@@H]1C(F)F)c1nncs1

bond	length (Å)
C1-C2	1.527
C2-C3	1.524
C2-S4	1.841
S4-C5	1.822
C5-C6	1.527
C6-C7	1.526
C7-C8	1.507
C8:C9	1.397
C9:N10	1.330
N10:C11	1.338
C11:C12	1.385
C12:C13	1.394
C13-C14	1.512
C14-C15	1.521
C15-F16	1.360
C15-F17	1.362
C2-C18	1.501
C18:N19	1.302
N19:N20	1.371
N20:C21	1.299
C21:S22	1.716
C14-C5	1.537
S22:C18	1.731
C13:C8	1.392

angle	value (degrees)
C1-C2-C3	110.1
C1-C2-S4	104.8
C1-C2-C18	111.4
C3-C2-S4	111.2
C3-C2-C18	110.7
S4-C2-C18	108.6
C2-S4-C5	103.0
S4-C5-C6	109.8
S4-C5-C14	113.8
C6-C5-C14	111.4
C5-C6-C7	109.9
C6-C7-C8	113.8
C7-C8-C9	119.5
C7-C8-C13	122.8